Calculated conformers (isolated molecules, atoms numbered as in the SMILES, hydrogens last, machine-learned potential, ±0.4 kJ/mol)

C=C[C@@H](F)N/C=C\N:

conformer	shape	energy above the lowest (kJ/mol)
1	C1-C2-C3-F4 -3°; C2-C3-N5-C6 176°; C3-N5-C6-C7 -154°; C6-C7-N8-H16 151°	0.0
2	C1-C2-C3-F4 -143°; C2-C3-N5-C6 173°; C3-N5-C6-C7 91°; C6-C7-N8-H16 -163°	1.9
3	C1-C2-C3-F4 -1°; C2-C3-N5-C6 174°; C3-N5-C6-C7 92°; C6-C7-N8-H16 -35°	2.4
4	C1-C2-C3-F4 5°; C2-C3-N5-C6 -58°; C3-N5-C6-C7 163°; C6-C7-N8-H16 -26°	2.6
5	C1-C2-C3-F4 -146°; C2-C3-N5-C6 163°; C3-N5-C6-C7 18°; C6-C7-N8-H16 30°	3.8

C=C[C@@H](F)N/C=C/OC(F)(F)F:

conformer	shape	energy above the lowest (kJ/mol)
1	C1-C2-C3-F4 -149°; C2-C3-N5-C6 173°; C3-N5-C6-C7 3°; C6-C7-O8-C9 124°; C7-O8-C9-F10 178°	0.0
2	C1-C2-C3-F4 -2°; C2-C3-N5-C6 170°; C3-N5-C6-C7 148°; C6-C7-O8-C9 -118°; C7-O8-C9-F10 62°	0.2
3	C1-C2-C3-F4 -145°; C2-C3-N5-C6 169°; C3-N5-C6-C7 148°; C6-C7-O8-C9 -119°; C7-O8-C9-F10 62°	1.0
4	C1-C2-C3-F4 1°; C2-C3-N5-C6 -55°; C3-N5-C6-C7 -149°; C6-C7-O8-C9 116°; C7-O8-C9-F10 177°	2.3
5	C1-C2-C3-F4 14°; C2-C3-N5-C6 -60°; C3-N5-C6-C7 -2°; C6-C7-O8-C9 -128°; C7-O8-C9-F10 62°	5.6